Bond lengths and angles (calculated, isolated molecules, atoms numbered as in the SMILES, hydrogens last)

**COC(=O)n1ncc(/N=C/c2c(/C(=N/O)OC)cnn2C(=O)O)n1**

bond	length (Å)
C1-O2	1.436
O2-C3	1.323
C3=O4	1.193
C3-N5	1.420
N5:N6	1.339
N6:C7	1.317
C7:C8	1.421
C8-N9	1.390
N9=C10	1.278
C10-C11	1.458
C11:C12	1.382
C12-C13	1.466
C13=N14	1.282
N14-O15	1.402
C13-O16	1.338
O16-C17	1.439
C12:C18	1.413
C18:N19	1.318
N19:N20	1.356
N20-C21	1.420
C21=O22	1.195
C21-O23	1.320
C8:N24	1.324
N24:N5	1.336
N20:C11	1.374

angle	value (degrees)
C1-O2-C3	113.3
O2-C3-O4	127.6
O2-C3-N5	109.7
O4-C3-N5	122.6
C3-N5-N6	120.3
C3-N5-N24	123.7
N6-N5-N24	115.9
N5-N6-C7	103.4
N6-C7-C8	108.7
C7-C8-N9	131.8
C7-C8-N24	108.7
N9-C8-N24	119.4
C8-N9-C10	117.0
N9-C10-C11	118.6

**COC(=O)n1ncc(/N=C/c2c(/C(=N\O)OC)cnn2C(=O)O)n1**

bond	length (Å)
C1-O2	1.436
O2-C3	1.322
C3=O4	1.193
C3-N5	1.420
N5:N6	1.341
N6:C7	1.319
C7:C8	1.413
C8-N9	1.391
N9=C10	1.279
C10-C11	1.460
C11:C12	1.380
C12-C13	1.466
C13=N14	1.278
N14-O15	1.411
C13-O16	1.340
O16-C17	1.427
C12:C18	1.413
C18:N19	1.318
N19:N20	1.356
N20-C21	1.422
C21=O22	1.193
C21-O23	1.322
C8:N24	1.325
N24:N5	1.334
N20:C11	1.370

angle	value (degrees)
C1-O2-C3	113.3
O2-C3-O4	127.6
O2-C3-N5	109.8
O4-C3-N5	122.6
C3-N5-N6	123.7
C3-N5-N24	120.4
N6-N5-N24	115.9
N5-N6-C7	103.3
N6-C7-C8	108.8
C7-C8-N9	126.1
C7-C8-N24	108.9
N9-C8-N24	125.0
C8-N9-C10	117.0
N9-C10-C11	117.8

**COC(=O)n1ncc(/N=C\c2c(/C(=N\O)OC)cnn2C(=O)O)n1**

bond	length (Å)
C1-O2	1.435
O2-C3	1.324
C3=O4	1.194
C3-N5	1.416
N5:N6	1.341
N6:C7	1.318
C7:C8	1.415
C8-N9	1.393
N9=C10	1.275
C10-C11	1.478
C11:C12	1.378
C12-C13	1.462
C13=N14	1.279
N14-O15	1.408
C13-O16	1.344
O16-C17	1.430
C12:C18	1.414
C18:N19	1.318
N19:N20	1.355
N20-C21	1.421
C21=O22	1.193
C21-O23	1.321
C8:N24	1.322
N24:N5	1.338
N20:C11	1.365

angle	value (degrees)
C1-O2-C3	113.3
O2-C3-O4	127.4
O2-C3-N5	109.9
O4-C3-N5	122.8
C3-N5-N6	123.9
C3-N5-N24	120.4
N6-N5-N24	115.7
N5-N6-C7	103.4
N6-C7-C8	108.8
C7-C8-N9	126.5
C7-C8-N24	108.9
N9-C8-N24	124.5
C8-N9-C10	120.0
N9-C10-C11	125.6

**COC(=O)n1ncc(Oc2cc(OC)cc(CN)c2P(C)C)n1**

bond	length (Å)
C1-O2	1.435
O2-C3	1.323
C3=O4	1.194
C3-N5	1.416
N5:N6	1.333
N6:C7	1.319
C7:C8	1.417
C8-O9	1.344
O9-C10	1.390
C10:C11	1.382
C11:C12	1.392
C12-O13	1.354
O13-C14	1.417
C12:C15	1.391
C15:C16	1.397
C16-C17	1.517
C17-N18	1.460
C16:C19	1.408
C19-P20	1.838
P20-C21	1.838
P20-C22	1.836
C8:N23	1.314
N23:N5	1.346
C19:C10	1.400

angle	value (degrees)
C1-O2-C3	113.3
O2-C3-O4	127.5
O2-C3-N5	109.8
O4-C3-N5	122.7
C3-N5-N6	120.5
C3-N5-N23	123.6
N6-N5-N23	115.8
N5-N6-C7	103.8
N6-C7-C8	108.0
C7-C8-O9	130.8
C7-C8-N23	109.9
O9-C8-N23	119.2
C8-O9-C10	116.9
O9-C10-C11	118.3

**COC(=O)n1ncnc1S(=O)(=O)Nc1nsnc1N(CF)B(O)O**

bond	length (Å)
C1-O2	1.440
O2-C3	1.313
C3=O4	1.200
C3-N5	1.413
N5:N6	1.362
N6:C7	1.311
C7:N8	1.366
N8:C9	1.305
C9-S10	1.782
S10=O11	1.419
S10=O12	1.412
S10-N13	1.632
N13-C14	1.399
C14:N15	1.311
N15:S16	1.621
S16:N17	1.632
N17:C18	1.319
C18-N19	1.390
N19-C20	1.426
C20-F21	1.399
N19-B22	1.464
B22-O23	1.349
B22-O24	1.363
C9:N5	1.372
C18:C14	1.449

angle	value (degrees)
C1-O2-C3	113.7
O2-C3-O4	126.9
O2-C3-N5	110.7
O4-C3-N5	122.4
C3-N5-N6	121.6
C3-N5-C9	129.5
N6-N5-C9	108.8
N5-N6-C7	102.5
N6-C7-N8	115.5
C7-N8-C9	102.9
N8-C9-S10	121.9
N8-C9-N5	110.2
S10-C9-N5	127.6
C9-S10-O11	106.4

**COC(=O)n1nnc([C@H](C)c2ccc(N(C)C)cc2C(=O)O)n1**

bond	length (Å)
C1-O2	1.437
O2-C3	1.320
C3=O4	1.192
C3-N5	1.425
N5:N6	1.340
N6:N7	1.292
N7:C8	1.371
C8-C9	1.492
C9-C10	1.529
C9-C11	1.520
C11:C12	1.394
C12:C13	1.385
C13:C14	1.404
C14-N15	1.386
N15-C16	1.448
N15-C17	1.448
C14:C18	1.399
C18:C19	1.397
C19-C20	1.486
C20=O21	1.207
C20-O22	1.352
C8:N23	1.317
N23:N5	1.335
C19:C11	1.403

angle	value (degrees)
C1-O2-C3	113.5
O2-C3-O4	128.0
O2-C3-N5	109.5
O4-C3-N5	122.5
C3-N5-N6	124.4
C3-N5-N23	121.9
N6-N5-N23	113.7
N5-N6-N7	105.8
N6-N7-C8	107.0
N7-C8-C9	122.8
N7-C8-N23	111.9
C9-C8-N23	125.3
C8-C9-C10	111.5
C8-C9-C11	110.5